## Calculated reaction enthalpies from bond strengths (gas phase, 298.15 K, bond dissociation enthalpies in kJ/mol, machine-learned potential, ±2 kJ/mol)

O=CC(O)C(=O)CF + Br → O=CC(O)Br + O=CCF: ΔH 36 kJ/mol
  broken: C-C in O=CC(O)C(=O)CF 264, Br-H in Br 365
  formed: C-Br in O=CC(O)Br 216, C-H in O=CCF 377

C=C(C)C(O)C(O)C=O + [H][H] → C=CC(O)C(O)C=O + C: ΔH -43 kJ/mol
  broken: C-C in C=C(C)C(O)C(O)C=O 420, H-H in [H][H] 435
  formed: C-H in C=CC(O)C(O)C=O 460, C-H in C 438